Calculated conformers (isolated molecules, atoms numbered as in the SMILES, hydrogens last, ±0.1 kcal/mol)

NC(=O)CC(=O)NCO

conformer,shape,energy above the lowest (kcal/mol)
1,H10-N1-C2-O3 177°; N1-C2-C4-C5 131°; C2-C4-C5-O6 -141°; C4-C5-N7-C8 -177°; C5-N7-C8-O9 63°; hydrogen bond N7-H···O3 1.99 Å; hydrogen bond O9-H···O6 2.29 Å,0.00
2,H10-N1-C2-O3 -1°; N1-C2-C4-C5 131°; C2-C4-C5-O6 -153°; C4-C5-N7-C8 176°; C5-N7-C8-O9 -64°; hydrogen bond N7-H···O3 2.00 Å; hydrogen bond O9-H···O6 2.28 Å,0.22
3,H10-N1-C2-O3 -7°; N1-C2-C4-C5 -41°; C2-C4-C5-O6 51°; C4-C5-N7-C8 -174°; C5-N7-C8-O9 65°; hydrogen bond N1-H···O6 2.01 Å,0.22
4,H10-N1-C2-O3 -163°; N1-C2-C4-C5 -79°; C2-C4-C5-O6 84°; C4-C5-N7-C8 11°; C5-N7-C8-O9 77°; hydrogen bond O9-H···O3 1.92 Å,0.80

C[S@@](=O)C[C@H](CO)[Si](C)(C)C

conformer,shape,energy above the lowest (kcal/mol)
1,C1-S2-C4-C5 -49°; S2-C4-C5-C6 -60°; C4-C5-C6-O7 75°; C5-C6-O7-H20 -74°; C4-C5-Si8-C9 -54°; hydrogen bond O7-H···O3 1.77 Å,0.00
2,C1-S2-C4-C5 -174°; S2-C4-C5-C6 73°; C4-C5-C6-O7 -86°; C5-C6-O7-H20 69°; C4-C5-Si8-C9 65°; hydrogen bond O7-H···O3 1.85 Å,1.15
3,C1-S2-C4-C5 -171°; S2-C4-C5-C6 -67°; C4-C5-C6-O7 -66°; C5-C6-O7-H20 175°; C4-C5-Si8-C9 -75°,2.94
4,C1-S2-C4-C5 -75°; S2-C4-C5-C6 -86°; C4-C5-C6-O7 -71°; C5-C6-O7-H20 169°; C4-C5-Si8-C9 46°,3.85
5,C1-S2-C4-C5 176°; S2-C4-C5-C6 -164°; C4-C5-C6-O7 55°; C5-C6-O7-H20 70°; C4-C5-Si8-C9 152°,4.52

CC(=O)C[C@@H]1CSCS1

conformer,shape,energy above the lowest (kcal/mol)
1,C1-C2-C4-C5 175°; C2-C4-C5-C6 -71°,0.00
2,C1-C2-C4-C5 -160°; C2-C4-C5-C6 -178°,0.63
3,C1-C2-C4-C5 177°; C2-C4-C5-C6 -69°,1.21
4,C1-C2-C4-C5 -112°; C2-C4-C5-C6 -174°,2.28
5,C1-C2-C4-C5 -93°; C2-C4-C5-C6 -69°,2.39

COC(=O)[C@@H]1C[C@@H]1OC(C)=O

conformer,shape,energy above the lowest (kcal/mol)
1,C1-O2-C3-O4 2°; O2-C3-C5-C6 -155°; C6-C7-O8-C9 -139°; C7-O8-C9-C10 174°,0.00
2,C1-O2-C3-O4 0°; O2-C3-C5-C6 -170°; C6-C7-O8-C9 83°; C7-O8-C9-C10 -176°,1.48
3,C1-O2-C3-O4 -2°; O2-C3-C5-C6 33°; C6-C7-O8-C9 -141°; C7-O8-C9-C10 176°,2.25
4,C1-O2-C3-O4 -3°; O2-C3-C5-C6 8°; C6-C7-O8-C9 91°; C7-O8-C9-C10 -178°,2.69

COC(=O)[C@@H]1C[C@H]1OC(C)=O

conformer,shape,energy above the lowest (kcal/mol)
1,C1-O2-C3-O4 1°; O2-C3-C5-C6 -152°; C6-C7-O8-C9 158°; C7-O8-C9-C10 -180°,0.00
2,C1-O2-C3-O4 0°; O2-C3-C5-C6 -149°; C6-C7-O8-C9 -94°; C7-O8-C9-C10 179°,0.71
3,C1-O2-C3-O4 -1°; O2-C3-C5-C6 34°; C6-C7-O8-C9 161°; C7-O8-C9-C10 -180°,1.25
4,C1-O2-C3-O4 0°; O2-C3-C5-C6 -146°; C6-C7-O8-C9 36°; C7-O8-C9-C10 -178°,3.00

COCCC(=O)O/N=C/CC(C)=O

conformer,shape,energy above the lowest (kcal/mol)
1,C1-O2-C3-C4 172°; O2-C3-C4-C5 -70°; C3-C4-C5-O6 -38°; C4-C5-O7-N8 173°; C5-O7-N8-C9 167°,0.00
2,C1-O2-C3-C4 180°; O2-C3-C4-C5 180°; C3-C4-C5-O6 0°; C4-C5-O7-N8 -180°; C5-O7-N8-C9 178°,0.00
3,C1-O2-C3-C4 -173°; O2-C3-C4-C5 69°; C3-C4-C5-O6 37°; C4-C5-O7-N8 -175°; C5-O7-N8-C9 -170°,0.10
4,C1-O2-C3-C4 180°; O2-C3-C4-C5 -179°; C3-C4-C5-O6 -4°; C4-C5-O7-N8 180°; C5-O7-N8-C9 178°,0.43
5,C1-O2-C3-C4 171°; O2-C3-C4-C5 -75°; C3-C4-C5-O6 -12°; C4-C5-O7-N8 2°; C5-O7-N8-C9 178°,0.86